# Isomers (calculated, isolated molecules, 298.15 K)

## C4H5BrO2 (±0.17 kcal/mol)

isomer: enthalpy above the lowest of these (kcal/mol)
O=C(O)C/C=C/Br: 1.3
O=C(O)C/C=C\Br: 0.0

## C12H17NO2S (±0.7 kcal/mol)

CC(C)(C)CSCc1ccc([N+](=O)[O-])cc1: 53.8
COc1ccc(CN(C)/C=C/[S@@](C)=O)cc1: 45.0
Cc1ccc(/C=C/N(C)CS(C)(=O)=O)cc1: 19.9
CS(=O)(=O)C1CCN(c2ccccc2)CC1: 6.9
CS(=O)(=O)[C@@H]1CCC[C@H](c2ccccc2)N1: 0.9
Cc1cccc2c1NC[C@@H](S(C)(=O)=O)CC2: 0.0

## C9H16O3S (±0.6 kcal/mol)

C=CO[C@@H](/C=C/C(C)C)S(C)(=O)=O: 25.6
C=CO[C@@H](/C=C/S(C)(=O)=O)C(C)C: 24.2
CC(C)CC(=O)/C=C\CS(C)(=O)=O: 0.0

## C4H8O4S (±0.4 kcal/mol)

CS(=O)(=O)/C=C/OCO: 3.8
CS(=O)(=O)[C@@H]1COCO1: 0.0